## Conformers, calculated (gas phase, atoms numbered as in the SMILES, hydrogens last, ±0.4 kJ/mol)

### NC(=O)c1csc(Cc2ccccc2)n1

conformer,shape,energy above the lowest (kJ/mol)
1,H16-N1-C2-O3 0°; N1-C2-C4-C5 -179°; S6-C7-C8-C9 -64°; C7-C8-C9-C10 117°,0.0
2,H16-N1-C2-O3 2°; N1-C2-C4-C5 -179°; S6-C7-C8-C9 79°; C7-C8-C9-C10 72°,0.4
3,H16-N1-C2-O3 1°; N1-C2-C4-C5 -179°; S6-C7-C8-C9 85°; C7-C8-C9-C10 83°,1.1
4,H16-N1-C2-O3 0°; N1-C2-C4-C5 -178°; S6-C7-C8-C9 104°; C7-C8-C9-C10 -84°,2.2
5,H16-N1-C2-O3 -1°; N1-C2-C4-C5 -178°; S6-C7-C8-C9 144°; C7-C8-C9-C10 95°,4.1

### NC(=O)c1csc(Cl)n1

conformer,shape,energy above the lowest (kJ/mol)
1,H10-N1-C2-O3 0°; N1-C2-C4-C5 180°,0.0
2,H10-N1-C2-O3 -9°; N1-C2-C4-C5 29°,30.5